Relaxed molecules, calculated positions (Å). Atoms in the order of the SMILES, hydrogens last

C=C(C#CC)CO/C=C\c1ccncc1

Angles: C1–C2–C3 123°, C1–C2–C6 123°, C3–C2–C6 114°, C2–C3–C4 177°, C3–C4–C5 179°, C2–C6–O7 113°, C6–O7–C8 115°, O7–C8–C9 124°, C8–C9–C10 129°, C9–C10–C11 125°, C9–C10–C15 119°, C11–C10–C15 116°, C10–C11–C12 119°, C11–C12–N13 125°, C12–N13–C14 116°, N13–C14–C15 124°, C10–C15–C14 120°

C8=C9 Z: O7 and C10 on the same side

Positions:
C1 0.395 1.802 0.784
C2 -0.023 2.023 -0.466
C3 -0.012 3.319 -1.072
C4 -0.032 4.384 -1.644
C5 -0.047 5.686 -2.302
C6 -0.563 0.929 -1.354
O7 -0.486 -0.353 -0.758
C8 0.733 -0.939 -0.838
C9 1.084 -2.031 -0.146
C10 0.310 -2.774 0.841
C11 -1.012 -2.486 1.199
C12 -1.634 -3.267 2.165
N13 -1.060 -4.296 2.794
C14 0.202 -4.569 2.447
C15 0.913 -3.853 1.497
H16 0.768 2.615 1.390
H17 0.363 0.811 1.211
H18 0.874 5.846 -2.858
H19 -0.882 5.756 -2.996
H20 -0.145 6.483 -1.568
H21 -1.618 1.108 -1.559
H22 -0.032 0.934 -2.309
H23 1.429 -0.471 -1.525
H24 2.083 -2.395 -0.345
H25 -1.548 -1.676 0.735
H26 -2.657 -3.051 2.450
H27 0.665 -5.404 2.956
H28 1.933 -4.129 1.267

CC(C)(C)C/C=C/CN=[N+]=[N-]

Angles: C1–C2–C3 110°, C1–C2–C4 109°, C1–C2–C5 111°, C3–C2–C4 109°, C3–C2–C5 110°, C4–C2–C5 108°, C2–C5–C6 115°, C5–C6–C7 125°, C6–C7–C8 123°, C7–C8–N9 112°, C8–N9–N10 113°, N9–N10–N11 175°

C6=C7 E: C5 and C8 on opposite sides

Positions:
C1 -0.282 -2.182 0.038
C2 -0.130 -1.041 1.041
C3 -1.407 -0.205 1.065
C4 0.117 -1.622 2.430
C5 1.080 -0.156 0.679
C6 1.025 0.464 -0.680
C7 0.931 1.774 -0.912
C8 0.840 2.355 -2.285
N9 -0.505 2.931 -2.557
N10 -1.407 2.098 -2.465
N11 -2.306 1.405 -2.401
H12 -1.090 -2.847 0.344
H13 -0.521 -1.812 -0.958
H14 0.635 -2.772 -0.025
H15 -2.255 -0.818 1.371
H16 -1.316 0.622 1.772
H17 -1.632 0.213 0.084
H18 1.021 -2.233 2.444
H19 -0.721 -2.250 2.737
H20 0.232 -0.828 3.170
H21 1.980 -0.775 0.750
H22 1.173 0.632 1.429
H23 1.077 -0.207 -1.534
H24 0.868 2.469 -0.081
H25 1.072 1.596 -3.035
H26 1.524 3.188 -2.417